Conformers (computed, gas phase, atoms numbered as in the SMILES, hydrogens last, from a machine-learned potential, ±0.4 kJ/mol):

COc1ccc(-c2cccc(OC)c2)cc1:

conformer,shape,ΔE (kJ/mol)
1,C1-O2-C3-C4 -1°; C5-C6-C7-C8 -39°; C10-C11-O12-C13 178°,0.00
2,C1-O2-C3-C4 0°; C5-C6-C7-C8 142°; C10-C11-O12-C13 180°,0.09
3,C1-O2-C3-C4 179°; C5-C6-C7-C8 -38°; C10-C11-O12-C13 1°,0.25
4,C1-O2-C3-C4 179°; C5-C6-C7-C8 142°; C10-C11-O12-C13 0°,0.31

CP(C)C[C@H](CC=O)c1ccc([N+](=O)[O-])cc1:

conformer,shape,ΔE (kJ/mol)
1,C1-P2-C4-C5 -178°; P2-C4-C5-C6 -70°; C4-C5-C6-C7 163°; C5-C6-C7-O8 -10°; C4-C5-C9-C10 -128°,0.00
2,C1-P2-C4-C5 -92°; P2-C4-C5-C6 -174°; C4-C5-C6-C7 72°; C5-C6-C7-O8 4°; C4-C5-C9-C10 -107°,0.20
3,C1-P2-C4-C5 77°; P2-C4-C5-C6 -169°; C4-C5-C6-C7 72°; C5-C6-C7-O8 6°; C4-C5-C9-C10 64°,2.03
4,C1-P2-C4-C5 162°; P2-C4-C5-C6 52°; C4-C5-C6-C7 68°; C5-C6-C7-O8 6°; C4-C5-C9-C10 85°,6.70
5,C1-P2-C4-C5 179°; P2-C4-C5-C6 -70°; C4-C5-C6-C7 175°; C5-C6-C7-O8 128°; C4-C5-C9-C10 -113°,7.14

[SiH3]CC[C@H](Cl)[C@@H]1CO1:

conformer,shape,ΔE (kJ/mol)
1,Si1-C2-C3-C4 180°; C2-C3-C4-Cl5 -69°; C3-C4-C6-C7 24°,0.00
2,Si1-C2-C3-C4 -176°; C2-C3-C4-Cl5 -63°; C3-C4-C6-C7 -90°,0.46
3,Si1-C2-C3-C4 176°; C2-C3-C4-Cl5 -174°; C3-C4-C6-C7 -95°,1.83
4,Si1-C2-C3-C4 -62°; C2-C3-C4-Cl5 -60°; C3-C4-C6-C7 -91°,2.25
5,Si1-C2-C3-C4 -178°; C2-C3-C4-Cl5 -63°; C3-C4-C6-C7 140°,3.14

CC(=O)c1cccc(C(=O)CC(=O)O)c1:

conformer,shape,ΔE (kJ/mol)
1,C1-C2-C4-C5 -2°; C7-C8-C9-O10 -1°; C8-C9-C11-C12 -180°; C9-C11-C12-O13 -96°; C11-C12-O14-H24 -176°,0.00
2,C1-C2-C4-C5 -180°; C7-C8-C9-O10 -1°; C8-C9-C11-C12 -179°; C9-C11-C12-O13 178°; C11-C12-O14-H24 1°; hydrogen bond O14-H···O10 1.71 Å,0.16
3,C1-C2-C4-C5 -3°; C7-C8-C9-O10 -5°; C8-C9-C11-C12 -71°; C9-C11-C12-O13 -7°; C11-C12-O14-H24 179°,0.18
4,C1-C2-C4-C5 180°; C7-C8-C9-O10 177°; C8-C9-C11-C12 -72°; C9-C11-C12-O13 -8°; C11-C12-O14-H24 178°,0.92
5,C1-C2-C4-C5 -175°; C7-C8-C9-O10 8°; C8-C9-C11-C12 -80°; C9-C11-C12-O13 23°; C11-C12-O14-H24 -179°,2.38